**Electron affinities of radicals (computed, gas phase, 298.15 K, ±1.9 kJ/mol)**

radical               anion                  electron affinity (kJ/mol)
N#C[C]1CCSCC1         N#C[C-]1CCSCC1         148
N#C[CH]C(=O)NCBr      N#C[CH-]C(=O)NCBr      304
N#CCC(=O)[N]CBr       N#CCC(=O)[N-]CBr       384
[CH2]C(=O)c1cc(N)no1  [CH2-]C(=O)c1cc(N)no1  226
CC(=O)c1cc([NH])no1   CC(=O)c1cc([NH-])no1   224
C[N]S(=O)(=O)CO       C[N-]S(=O)(=O)CO       306
CNS(=O)(=O)[CH]O      CNS(=O)(=O)[CH-]O      153
CNS(=O)(=O)C[O]       CNS(=O)(=O)C[O-]       317
CC1SCC(C[O])S1        CC1SCC(C[O-])S1        221
CC(C)(C)CC(N)(O)[S]   CC(C)(C)CC(N)(O)[S-]   249